One bond to hydrogen stretched or pressed, computed positions (bohr) and forces (hartree/bohr, ±0.00018). Atoms in the order of the SMILES, hydrogens last

molecule                                bond    relaxed length (bohr)  length (bohr)  force on H, away from its neighbour (hartree/bohr)  energy above the relaxed shape (hartree)
O=C/C=C/C=C\C=C\c1ccc([N+](=O)[O-])cc1  C7–H23  2.043                  1.880          0.0761                                              0.0057

O=C/C=C/C=C\C=C\c1ccc([N+](=O)[O-])cc1

atom x y z Fx Fy Fz
O1 9.589 -6.948 -5.498 -0.0007 0.0006 0.0004
C2 7.900 -5.712 -4.567 0.0009 -0.0006 -0.0004
C3 5.429 -5.328 -5.743 -0.0006 0.0003 0.0003
C4 3.644 -3.939 -4.573 0.0001 -0.0002 -0.0006
C5 1.165 -3.481 -5.612 0.0000 0.0002 0.0003
C6 -0.689 -2.115 -4.499 -0.0012 0.0000 -0.0009
C7 -0.543 -0.869 -2.078 -0.0621 0.0051 -0.0371
C8 -2.507 0.439 -1.117 -0.0014 -0.0002 -0.0017
C9 -2.571 1.764 1.301 0.0002 -0.0001 0.0004
C10 -4.798 3.006 2.005 -0.0001 0.0002 0.0002
C11 -4.981 4.293 4.280 0.0004 0.0001 0.0002
C12 -2.897 4.327 5.862 -0.0002 -0.0001 -0.0002
N13 -3.065 5.679 8.274 0.0008 0.0000 0.0004
O14 -1.204 5.658 9.644 -0.0004 0.0000 -0.0004
O15 -5.053 6.745 8.768 -0.0003 0.0000 0.0000
C16 -0.651 3.121 5.236 -0.0005 0.0000 -0.0004
C17 -0.502 1.848 2.957 -0.0002 0.0001 -0.0001
H18 8.152 -4.779 -2.714 0.0001 -0.0001 0.0000
H19 5.105 -6.204 -7.564 0.0000 0.0001 0.0001
H20 4.112 -3.126 -2.751 0.0000 0.0001 0.0003
H21 0.786 -4.315 -7.441 -0.0001 0.0000 0.0000
H22 -2.466 -1.925 -5.499 0.0000 -0.0002 -0.0002
H23 1.060 -0.994 -1.104 0.0650 -0.0052 0.0393
H24 -4.231 0.535 -2.222 -0.0002 0.0003 0.0002
H25 -6.408 2.959 0.748 -0.0001 -0.0001 -0.0002
H26 -6.687 5.258 4.837 -0.0001 -0.0001 0.0000
H27 0.925 3.198 6.523 0.0003 0.0000 0.0003
H28 1.245 0.915 2.467 0.0003 -0.0003 -0.0001